Tautomers (calculated, isolated molecules, 298.15 K, ±1.5 to 4 kJ/mol)

| tautomer A | tautomer B | ΔH (A to B) (kJ/mol) | ΔG (A to B) (kJ/mol) | B at equilibrium (%) |
| --- | --- | --- | --- | --- |
| N#CCC=C(O)CC(=O)O | N#CCC=C(O)C=C(O)O | 79 | 79 | <1 |
| N#CCC=C(O)CC(=O)O | N#CCCC(O)=CC(=O)O | -42 | -39 | >99 |
| N#CCC=C(O)CC(=O)O | N#CCCC(=O)C=C(O)O | -15 | -13 | >99 |
| N#CCC=C(O)CC(=O)O | N#CCCC(=O)CC(=O)O | -33 | -37 | >99 |
| Cc1cccc(CCC=O)c1 | Cc1cccc(CC=CO)c1 | 35 | 37 | <1 |
| COC(=O)C(C)c1cc2c(N)cncc2c(OCN)c1Cl | COC(=O)C(C)c1cc2c(c(OCN)c1Cl)C=NCC2=N | 70 | 67 | <1 |
| COC(=O)C(C)c1cc2c(N)cncc2c(OCN)c1Cl | COC(=O)C(C)=c1cc2c(c(OCN)c1Cl)=CNCC2=N | 165 | 163 | <1 |
| COC(=O)C(C)c1cc2c(N)cncc2c(OCN)c1Cl | COC(O)=C(C)c1cc2c(N)cncc2c(OCN)c1Cl | 101 | 97 | <1 |
| COC(=O)C(C)c1cc2c(N)cncc2c(OCN)c1Cl | COC(=O)C(C)=c1cc2c(c(OCN)c1Cl)=CNC=C2N | 127 | 126 | <1 |
| COC(=O)C(NC(=O)c1ccccc1)OC | COC(O)=C(NC(=O)c1ccccc1)OC | 106 | 107 | <1 |
| COC(=O)C(NC(=O)c1ccccc1)OC | COC(O)=C(N=C(O)c1ccccc1)OC | 133 | 134 | <1 |
| COC(=O)C(NC(=O)c1ccccc1)OC | COC(=O)C(N=C(O)c1ccccc1)OC | 49 | 53 | <1 |
| C=CCC(=O)NCS | C=CC=C(O)NCS | 86 | 86 | <1 |
| C=CCC(=O)NCS | C=CCC(O)=NCS | 61 | 62 | <1 |
| CCC(=O)N(C(C)=O)c1ccncn1 | C=C(O)N(C(O)=CC)c1ccncn1 | 135 | 138 | <1 |
| CCC(=O)N(C(C)=O)c1ccncn1 | CC=C(O)N(C(C)=O)c1ccncn1 | 60 | 61 | <1 |
| CCC(=O)N(C(C)=O)c1ccncn1 | C=C(O)N(C(=O)CC)c1ccncn1 | 69 | 71 | <1 |